## Geometry, calculated (isolated molecules, Å, at the energy minimum)

### C#C[C@@H]1CC[C@H]1CO, C7H10O

Rotational constants (GHz): 3.035, 1.522, 1.170

18
C7H10O
C 1.262 -2.874 0.843
C 0.815 -1.753 0.813
C 0.247 -0.419 0.745
C -1.172 -0.166 1.316
C -1.421 0.799 0.137
C -0.281 0.089 -0.624
C 0.653 0.889 -1.492
O 1.155 1.978 -0.727
H 1.663 -3.856 0.880
H 0.944 0.316 1.145
H -1.780 -1.064 1.234
H -1.234 0.226 2.327
H -2.407 0.799 -0.320
H -1.131 1.817 0.389
H -0.670 -0.754 -1.196
H 1.472 0.247 -1.832
H 0.114 1.254 -2.371
H 1.771 2.471 -1.268

### C#C[C@@H]1CC[C@@H]1F, C6H7F

Rotational constants (GHz): 3.696, 2.575, 1.831

14
C6H7F
C -0.769 -1.386 -2.179
C -0.772 -0.587 -1.277
C -0.752 0.380 -0.192
C 0.606 1.139 -0.095
C 1.095 0.059 0.899
C -0.375 -0.244 1.172
F -0.725 -1.549 1.395
H -0.775 -2.095 -2.969
H -1.657 0.984 -0.206
H 0.478 2.107 0.382
H 1.156 1.252 -1.023
H 1.548 -0.775 0.368
H 1.720 0.358 1.736
H -0.777 0.357 1.988

### C#C[C@@H]1CC[C@H]1F, C6H7F

Rotational constants (GHz): 4.375, 2.048, 1.506

14
C6H7F
C -1.587 2.443 -0.443
C -0.813 1.598 -0.068
C 0.098 0.544 0.336
C 0.971 -0.162 -0.740
C 0.776 -1.483 0.040
C -0.465 -0.849 0.663
F -0.704 -1.115 1.990
H -2.264 3.194 -0.766
H 0.726 0.862 1.168
H 1.982 0.208 -0.868
H 0.461 -0.175 -1.700
H 1.546 -1.607 0.800
H 0.652 -2.406 -0.517
H -1.378 -1.054 0.105

### C#C[C@@H]1CC[C@@H]1[S@@](C)=O, C7H10OS

Rotational constants (GHz): 2.060, 1.166, 0.881

19
C7H10OS
C -1.850 -0.557 2.504
C -1.533 -0.757 1.359
C -1.122 -1.002 -0.015
C 0.025 -2.049 -0.122
C 1.045 -0.891 -0.141
C -0.105 0.041 -0.566
S -0.173 1.703 0.113
C 1.297 2.280 -0.750
O -1.332 2.374 -0.524
H -2.145 -0.368 3.507
H -1.994 -1.169 -0.642
H -0.015 -2.563 -1.080
H 0.095 -2.773 0.684
H 1.388 -0.652 0.866
H 1.898 -0.966 -0.810
H -0.204 0.137 -1.648
H 2.165 1.713 -0.416
H 1.142 2.170 -1.822
H 1.418 3.329 -0.495

### C#C[C@@H]1CC[C@H]1[S@@](C)=O, C7H10OS

Rotational constants (GHz): 2.352, 0.936, 0.815

19
C7H10OS
C 3.582 -0.411 0.303
C 2.448 -0.053 0.504
C 1.069 0.332 0.737
C 0.265 -0.379 1.857
C -0.964 -0.388 0.924
C -0.006 -0.165 -0.263
S -0.478 1.064 -1.494
C -1.902 0.163 -2.115
O -1.007 2.223 -0.731
H 4.586 -0.711 0.129
H 0.977 1.414 0.843
H 0.652 -1.381 2.028
H 0.179 0.150 2.802
H -1.584 0.496 1.069
H -1.580 -1.282 0.904
H 0.298 -1.078 -0.776
H -2.582 -0.034 -1.288
H -1.569 -0.762 -2.582
H -2.384 0.801 -2.850

### C#C[C@@H]1CC[C@@H]1SC, C7H10S

Rotational constants (GHz): 2.246, 1.504, 1.098

18
C7H10S
C -2.527 1.052 -0.098
C -1.350 0.927 -0.328
C 0.065 0.765 -0.613
C 0.344 0.148 -2.014
C 0.448 -1.243 -1.354
C 0.705 -0.535 -0.012
S 0.033 -1.320 1.443
C 0.425 -0.036 2.642
H -3.563 1.159 0.108
H 0.596 1.686 -0.382
H -0.427 0.295 -2.765
H 1.304 0.487 -2.399
H 1.212 -1.929 -1.709
H -0.519 -1.743 -1.343
H 1.771 -0.355 0.130
H -0.096 0.887 2.392
H 0.081 -0.383 3.614
H 1.498 0.138 2.687